Electron affinities of radicals, computed (isolated molecules, 298.15 K, machine-learned potential, ±0.5 kcal/mol):

| radical | anion | electron affinity (kcal/mol) |
| --- | --- | --- |
| CN(C)N1CC[CH]C1=O | CN(C)N1CC[CH-]C1=O | 36.2 |
| O=C[C]1CN=NN1 | O=C[C-]1CN=NN1 | 39.2 |
| [CH2]C(=O)N=Cc1ccc(OC)cc1 | [CH2-]C(=O)N=Cc1ccc(OC)cc1 | 48.8 |
| [CH2]C(=O)c1cccc(C(=O)OCC(F)(F)F)c1 | [CH2-]C(=O)c1cccc(C(=O)OCC(F)(F)F)c1 | 54.6 |
| O=CC1CN=N[N]1 | O=CC1CN=N[N-]1 | 59.9 |
| [C]#Cc1oc(-c2ccccc2)cc1F | [C-]#Cc1oc(-c2ccccc2)cc1F | 72.4 |
| CCCOC(=O)c1cccc(C([NH])=O)c1 | CCCOC(=O)c1cccc(C([NH-])=O)c1 | 74.7 |
| CN(C)C[N]S(=O)(=O)c1cccc(Br)c1 | CN(C)C[N-]S(=O)(=O)c1cccc(Br)c1 | 80.4 |
| N#CC1=CC(Br)=N[N]1 | N#Cc1cc(Br)n[n-]1 | 94.2 |
| CC=CCOP([O])(=O)O | CC=CCOP(=O)([O-])O | 100.8 |